# Bond dissociation enthalpies, computed (gas phase, 298.15 K, from a machine-learned potential, ±2 kJ/mol)

## CS(=O)(=O)CNC(=O)CC(=O)O

bond	radicals formed	bond dissociation enthalpy (kJ/mol)
C-S	[CH3] + O=C(O)CC(=O)NC[S](=O)=O	307
C-S	C[S](=O)=O + [CH2]NC(=O)CC(=O)O	274
C-N	[CH2]S(C)(=O)=O + [NH]C(=O)CC(=O)O	421
C-N	CS(=O)(=O)C[NH] + O=[C]CC(=O)O	419
C-C	CS(=O)(=O)CN[C]=O + [CH2]C(=O)O	355
C-C	[CH2]C(=O)NCS(C)(=O)=O + O=[C]O	368
C-O	CS(=O)(=O)CNC(=O)C[C]=O + [OH]	461
C-H	[CH2]S(=O)(=O)CNC(=O)CC(=O)O + [H]	432
C-H	CS(=O)(=O)[CH]NC(=O)CC(=O)O + [H]	389
N-H	CS(=O)(=O)C[N]C(=O)CC(=O)O + [H]	465
C-H	CS(=O)(=O)CNC(=O)[CH]C(=O)O + [H]	392
O-H	CS(=O)(=O)CNC(=O)CC([O])=O + [H]	467

## CON(SC)C(=O)O

bond	radicals formed	bond dissociation enthalpy (kJ/mol)
C-O	[CH3] + CSN([O])C(=O)O	239
N-O	C[O] + CS[N]C(=O)O	166
N-S	CO[N]C(=O)O + C[S]	216
C-S	CON([S])C(=O)O + [CH3]	266
C-N	CO[N]SC + O=[C]O	292
C-O	CON([C]=O)SC + [OH]	448
C-H	[CH2]ON(SC)C(=O)O + [H]	418
C-H	[CH2]SN(OC)C(=O)O + [H]	405
O-H	CON(SC)C([O])=O + [H]	439

## CC(C)(C)N1CCN(c2ccccc2)CC1

bond	radicals formed	bond dissociation enthalpy (kJ/mol)
C-C	[CH3] + C[C](C)N1CCN(c2ccccc2)CC1	340
C-N	C[C](C)C + c1ccc(N2CC[N]CC2)cc1	321
C-N	CC(C)(C)N1CC[N]CC1 + [c]1ccccc1	401
C-H	[CH2]C(C)(C)N1CCN(c2ccccc2)CC1 + [H]	428
C-H	CC(C)(C)N1[CH]CN(c2ccccc2)CC1 + [H]	396
C-H	CC(C)(C)N1C[CH]N(c2ccccc2)CC1 + [H]	388
C-H	CC(C)(C)N1CCN(c2[c]cccc2)CC1 + [H]	465
C-H	CC(C)(C)N1CCN(c2c[c]ccc2)CC1 + [H]	470
C-H	CC(C)(C)N1CCN(c2cc[c]cc2)CC1 + [H]	475

## CC(Br)c1ccc(C#N)cc1

bond	radicals formed	bond dissociation enthalpy (kJ/mol)
C-C	[CH3] + N#Cc1ccc([CH]Br)cc1	325
C-Br	C[CH]c1ccc(C#N)cc1 + [Br]	239
C-C	C[CH]Br + N#Cc1cc[c]cc1	424
C-C	CC(Br)c1cc[c]cc1 + [C]#N	559
C-H	[CH2]C(Br)c1ccc(C#N)cc1 + [H]	417
C-H	C[C](Br)c1ccc(C#N)cc1 + [H]	363
C-H	CC(Br)c1[c]cc(C#N)cc1 + [H]	475
C-H	CC(Br)c1c[c]c(C#N)cc1 + [H]	480

## C=Cc1ccc2nc(CC)[nH]c2c1

bond	radicals formed	bond dissociation enthalpy (kJ/mol)
C-C	[CH]=C + CCc1nc2cc[c]cc2[nH]1	486
C-C	C=Cc1ccc2n[c][nH]c2c1 + [CH2]C	455
C-C	[CH2]c1nc2ccc(C=C)cc2[nH]1 + [CH3]	325
C-H	[CH]=Cc1ccc2nc(CC)[nH]c2c1 + [H]	463
C-H	C=[C]c1ccc2nc(CC)[nH]c2c1 + [H]	431
C-H	C=Cc1[c]cc2nc(CC)[nH]c2c1 + [H]	471
C-H	C=Cc1c[c]c2nc(CC)[nH]c2c1 + [H]	479
C-H	C=Cc1ccc2nc([CH]C)[nH]c2c1 + [H]	362
C-H	[CH2]Cc1nc2ccc(C=C)cc2[nH]1 + [H]	424
N-H	C=Cc1ccc2c(c1)[N]C(CC)=N2 + [H]	398
C-H	C=Cc1[c]c2[nH]c(CC)nc2cc1 + [H]	473

## CCC(=O)Nc1cccc(C(C)=O)c1

bond	radicals formed	bond dissociation enthalpy (kJ/mol)
C-C	[CH3] + [CH2]C(=O)Nc1cccc(C(C)=O)c1	360
C-C	[CH2]C + CC(=O)c1cccc(N[C]=O)c1	366
C-N	CC[C]=O + CC(=O)c1cccc([NH])c1	351
C-N	CCC([NH])=O + CC(=O)c1c[c]ccc1	462
C-C	CCC(=O)Nc1c[c]ccc1 + C[C]=O	412
C-C	CCC(=O)Nc1cccc([C]=O)c1 + [CH3]	358
C-H	[CH2]CC(=O)Nc1cccc(C(C)=O)c1 + [H]	424
C-H	C[CH]C(=O)Nc1cccc(C(C)=O)c1 + [H]	389
N-H	CCC(=O)[N]c1cccc(C(C)=O)c1 + [H]	406
C-H	CCC(=O)Nc1[c]ccc(C(C)=O)c1 + [H]	474
C-H	CCC(=O)Nc1c[c]cc(C(C)=O)c1 + [H]	472
C-H	CCC(=O)Nc1cc[c]c(C(C)=O)c1 + [H]	472
C-H	[CH2]C(=O)c1cccc(NC(=O)CC)c1 + [H]	404
C-H	CCC(=O)Nc1[c]c(C(C)=O)ccc1 + [H]	470